**Conformers, computed (isolated molecules, atoms numbered as in the SMILES, hydrogens last, from a machine-learned potential, ±0.004 eV)**

C=CO[C@H](/C=C\C)[S@](C)=O

conformer	shape	energy above the lowest (eV)
1	C1-C2-O3-C4 1°; C2-O3-C4-C5 -78°; O3-C4-C5-C6 156°; O3-C4-S8-C9 -63°	0.000
2	C1-C2-O3-C4 177°; C2-O3-C4-C5 -161°; O3-C4-C5-C6 162°; O3-C4-S8-C9 51°	0.003
3	C1-C2-O3-C4 6°; C2-O3-C4-C5 -81°; O3-C4-C5-C6 163°; O3-C4-S8-C9 53°	0.039
4	C1-C2-O3-C4 2°; C2-O3-C4-C5 -80°; O3-C4-C5-C6 135°; O3-C4-S8-C9 -170°	0.060

C=CO[C@H](/C=C/C1CC1)C(F)(F)F

conformer	shape	energy above the lowest (eV)
1	C1-C2-O3-C4 2°; C2-O3-C4-C5 -80°; O3-C4-C5-C6 134°; C5-C6-C7-C8 -86°; O3-C4-C10-F11 -177°	0.000
2	C1-C2-O3-C4 2°; C2-O3-C4-C5 -80°; O3-C4-C5-C6 133°; C5-C6-C7-C8 18°; O3-C4-C10-F11 63°	0.001
3	C1-C2-O3-C4 8°; C2-O3-C4-C5 -84°; O3-C4-C5-C6 -6°; C5-C6-C7-C8 -31°; O3-C4-C10-F11 -180°	0.035
4	C1-C2-O3-C4 -171°; C2-O3-C4-C5 -70°; O3-C4-C5-C6 125°; C5-C6-C7-C8 33°; O3-C4-C10-F11 -176°	0.067
5	C1-C2-O3-C4 -171°; C2-O3-C4-C5 -151°; O3-C4-C5-C6 127°; C5-C6-C7-C8 -38°; O3-C4-C10-F11 -176°	0.085

C=CO[C@H](/C=C\C1CC1)C(F)F

conformer	shape	energy above the lowest (eV)
1	C1-C2-O3-C4 1°; C2-O3-C4-C5 -77°; O3-C4-C5-C6 135°; C5-C6-C7-C8 152°; O3-C4-C10-F11 -170°	0.000
2	C1-C2-O3-C4 3°; C2-O3-C4-C5 -79°; O3-C4-C5-C6 134°; C5-C6-C7-C8 -142°; O3-C4-C10-F11 59°	0.046
3	C1-C2-O3-C4 2°; C2-O3-C4-C5 -73°; O3-C4-C5-C6 -33°; C5-C6-C7-C8 141°; O3-C4-C10-F11 69°	0.060
4	C1-C2-O3-C4 -1°; C2-O3-C4-C5 -80°; O3-C4-C5-C6 127°; C5-C6-C7-C8 47°; O3-C4-C10-F11 -172°	0.082
5	C1-C2-O3-C4 -1°; C2-O3-C4-C5 -156°; O3-C4-C5-C6 121°; C5-C6-C7-C8 54°; O3-C4-C10-F11 -169°	0.131

C=CO[C@H](/C=C/C1CC1)CCl

conformer	shape	energy above the lowest (eV)
1	C1-C2-O3-C4 1°; C2-O3-C4-C5 -77°; O3-C4-C5-C6 134°; C5-C6-C7-C8 20°; O3-C4-C10-Cl11 -173°	0.000
2	C1-C2-O3-C4 8°; C2-O3-C4-C5 -82°; O3-C4-C5-C6 -11°; C5-C6-C7-C8 -91°; O3-C4-C10-Cl11 -68°	0.008
3	C1-C2-O3-C4 -1°; C2-O3-C4-C5 -158°; O3-C4-C5-C6 2°; C5-C6-C7-C8 91°; O3-C4-C10-Cl11 -168°	0.016
4	C1-C2-O3-C4 2°; C2-O3-C4-C5 -79°; O3-C4-C5-C6 133°; C5-C6-C7-C8 40°; O3-C4-C10-Cl11 -66°	0.026
5	C1-C2-O3-C4 0°; C2-O3-C4-C5 -76°; O3-C4-C5-C6 132°; C5-C6-C7-C8 38°; O3-C4-C10-Cl11 66°	0.049